Distorted molecules: calculated positions (Å) and forces (eV/Å, ±0.009); atoms in the order of the SMILES, hydrogens last

**COP(=O)(CCCSC)OC**

Energy above the relaxed shape: 2.682 eV

{"atoms": ["C", "O", "P", "O", "C", "C", "C", "S", "C", "O", "C", "H", "H", "H", "H", "H", "H", "H", "H", "H", "H", "H", "H", "H", "H", "H"],
 "positions": [[0.664, -0.134, 3.235], [-0.345, 0.566, 2.497], [-0.793, -0.01, 1.085], [-0.749, -1.911, 0.991], [0.193, 0.831, -0.14], [-0.119, 0.368, -1.559], [0.871, 0.9, -2.587], [2.591, 0.419, -2.313], [2.441, -1.367, -2.475], [-2.206, 0.668, 0.895], [-3.31, 0.152, 1.648], [0.65, 0.272, 4.24], [1.644, 0.035, 2.789], [0.448, -1.199, 3.251], [0.053, 1.907, -0.028], [1.237, 0.609, 0.097], [-1.122, 0.698, -1.84], [-0.135, -0.723, -1.587], [0.58, 0.583, -3.589], [0.882, 1.992, -2.579], [3.45, -1.771, -2.436], [1.993, -1.629, -3.433], [1.859, -1.799, -1.664], [-4.205, 0.605, 1.237], [-3.359, -0.931, 1.55], [-3.204, 0.426, 2.695]],
 "forces": [[0.235, -0.184, 0.202], [-0.132, -0.347, -0.286], [-0.018, -6.498, -0.171], [-0.164, 7.684, 0.425], [0.183, -0.234, -0.197], [-0.078, -0.08, -0.077], [0.043, 0.072, 0.006], [-0.005, 0.022, 0.012], [0.002, -0.052, -0.001], [0.292, -0.331, -0.112], [-0.284, -0.119, 0.124], [-0.023, 0.044, 0.0], [-0.032, 0.012, -0.011], [-0.029, 0.015, -0.065], [-0.092, -0.021, 0.105], [0.0, -0.028, 0.007], [0.016, 0.0, 0.008], [-0.004, 0.001, 0.042], [-0.019, -0.008, 0.022], [0.006, -0.016, -0.01], [-0.016, 0.013, -0.002], [0.008, 0.013, 0.004], [-0.005, -0.004, 0.012], [0.036, 0.023, -0.01], [0.062, 0.006, -0.022], [0.022, 0.014, -0.007]]}

**CS(=O)(=O)/C=C/C=C\C1CCC1**

Energy above the relaxed shape: 6.215 eV

{"atoms": ["C", "S", "O", "O", "C", "C", "C", "C", "C", "C", "C", "C", "H", "H", "H", "H", "H", "H", "H", "H", "H", "H", "H", "H", "H", "H"],
 "positions": [[-3.042, -2.958, -2.028], [-2.241, -1.565, -2.5], [-2.907, -0.279, -1.953], [-2.052, -1.474, -3.897], [-0.501, -1.554, -1.934], [-0.137, -0.639, -0.86], [1.219, -0.874, -0.536], [1.711, 0.082, 0.554], [1.052, 1.063, 1.019], [0.995, 1.224, 2.701], [1.123, 2.729, 2.539], [1.665, 2.543, 1.219], [-4.067, -2.86, -2.412], [-2.366, -3.893, -2.351], [-2.933, -2.931, -0.905], [0.078, -2.376, -2.429], [-0.779, -0.103, -0.572], [2.034, -1.539, -0.861], [2.793, -0.057, 0.812], [0.033, 1.341, 0.656], [0.129, 0.83, 3.242], [1.93, 0.709, 3.068], [1.885, 3.227, 3.423], [0.092, 3.281, 2.601], [1.486, 3.22, 0.571], [2.845, 2.434, 1.145]],
 "forces": [[1.216, -3.064, 1.694], [1.616, 8.122, 0.985], [1.506, -4.495, -0.441], [-0.386, -1.148, -2.195], [-1.845, 0.752, 2.404], [8.776, -13.026, -9.478], [2.502, 5.237, 5.736], [4.978, -10.339, -7.528], [-6.065, 9.762, 5.954], [0.289, -1.35, -0.432], [0.076, 1.758, 5.221], [5.219, -4.848, 1.09], [0.388, -0.538, 0.222], [-1.93, 2.001, 0.26], [-0.776, -0.166, -1.034], [-0.225, 1.165, 0.757], [-8.548, 7.93, 4.637], [-1.403, -0.02, -0.41], [-1.051, 0.142, 0.029], [0.592, -1.003, 0.082], [0.12, -0.091, -0.291], [-0.913, 0.762, -0.244], [-2.242, -1.048, -2.55], [1.955, -1.008, -0.255], [-1.698, 4.382, -4.901], [-2.154, 0.131, 0.688]]}

**CC[C@@H](Cc1ccccc1)N=O**

Energy above the relaxed shape: 4.362 eV

{"atoms": ["C", "C", "C", "C", "C", "C", "C", "C", "C", "C", "N", "O", "H", "H", "H", "H", "H", "H", "H", "H", "H", "H", "H", "H", "H"],
 "positions": [[-0.192, -2.005, 2.517], [0.211, -0.68, 1.825], [1.328, -0.896, 0.772], [1.553, 0.47, -0.087], [0.234, 0.963, -1.0], [-0.689, 1.882, -0.657], [-1.773, 2.202, -1.29], [-1.978, 1.546, -2.391], [-1.153, 0.314, -2.781], [-0.072, 0.199, -1.999], [2.466, -1.161, 1.316], [3.055, -2.134, 1.008], [-0.969, -1.719, 3.304], [-0.566, -2.827, 1.931], [0.708, -2.229, 3.042], [-0.761, -0.25, 1.289], [0.396, 0.09, 2.53], [1.046, -1.6, -0.025], [2.347, 0.319, -0.714], [1.665, 1.174, 0.725], [-0.258, 2.455, 0.426], [-2.401, 2.893, -0.955], [-2.909, 1.675, -2.838], [-1.461, -0.119, -3.707], [0.662, -0.647, -2.268]],
 "forces": [[-0.645, 2.291, 1.588], [-3.15, -0.662, -2.684], [-7.043, 2.67, -4.843], [-4.804, 0.697, 1.568], [3.444, -0.306, 4.965], [6.487, 2.64, 8.499], [-0.134, 0.361, -0.3], [0.134, -5.835, -4.066], [-3.616, 5.432, 0.383], [2.538, -6.413, -4.966], [4.755, 1.756, 4.653], [1.435, -2.857, -1.215], [0.923, -0.633, -0.992], [0.116, 0.03, -0.481], [0.45, -1.092, 0.637], [2.1, -0.904, 0.557], [0.847, 0.441, 0.777], [-0.262, -0.533, 0.507], [2.125, -0.019, -1.405], [0.68, 0.744, -0.32], [-1.916, -1.223, -3.063], [-2.487, 2.835, 1.27], [-1.247, 0.254, -1.387], [0.361, -0.818, -0.094], [-1.09, 1.147, 0.409]]}